**Calculated isomers (gas phase, 298.15 K)**

C6H4ClN3O (±0.5 kcal/mol)

{"isomer": "C#Cn1cc(C(=O)CCl)nn1", "relative_enthalpy_kcal_per_mol": 26.8}
{"isomer": "C#Cc1nnc(C(=O)CCl)[nH]1", "relative_enthalpy_kcal_per_mol": 0.0}

C8H19NOSSi (±0.2 kcal/mol)

{"isomer": "CN(/C=C\\[Si](C)(C)C)C[S@@](C)=O", "relative_enthalpy_kcal_per_mol": 5.7}
{"isomer": "CN(/C=C/[Si](C)(C)C)C[S@@](C)=O", "relative_enthalpy_kcal_per_mol": 0.0}

C7H7F2NO2 (±0.2 kcal/mol)

{"isomer": "N#CC[C@@H]1C(=O)OC[C@H]1C(F)F", "relative_enthalpy_kcal_per_mol": 0.0}
{"isomer": "N#CC[C@@H]1C(=O)OC[C@@H]1C(F)F", "relative_enthalpy_kcal_per_mol": 1.2}